**Computed proton affinities of C=CCCOCCC#N (gas phase, 298.15 K, ±0.5 kcal/mol)**

{"ion_formed": "C=CCC[OH+]CCC#N", "atom": "O", "proton_affinity_kcal_per_mol": 193.9}
{"ion_formed": "C=CCCOCCC#[NH+]", "atom": "N", "proton_affinity_kcal_per_mol": 193.6}